Computed isomers (gas phase, 298.15 K)

C11H11F3O2 (±1.1 kJ/mol):

isomer: enthalpy above the lowest of these (kJ/mol)
OCC[C@H]1O[C@@H]1c1ccc(C(F)(F)F)cc1: 0.0
OCC[C@H]1O[C@H]1c1ccc(C(F)(F)F)cc1: 2.3

C8H15BO4S2 (±1 kJ/mol):

C[C@H]1SC[C@H]2SCO[C@H]2[C@@]1(CO)B(O)O: 0.0
C[C@H]1SC[C@H]2SCO[C@@H]2[C@@]1(CO)B(O)O: 4.7
C[C@H]1SC[C@H]2SCO[C@@H]2[C@]1(CO)B(O)O: 9.2
C[C@H]1SC[C@H]2SCO[C@H]2[C@]1(CO)B(O)O: 9.9

C8H12N2 (±1.9 kJ/mol):

CNc1c(C)cccc1N: 0.0
c1[nH]nc2c1CCCCC2: 26.9
CCc1ccc(CC)nn1: 83.4
CC(C)(C)c1cccnn1: 90.1

C7H13NO (±0.8 kJ/mol):

NCC/C(O)=C/C1CC1: 0.0
NCC/C(O)=C\C1CC1: 9.6

C16H28N3OP (±1.3 kJ/mol):

C[C@H]1CN[C@]([C@H](C(=O)c2ncc[nH]2)C(C)(C)C)(P(C)C)C1: 0.0
C[C@H]1CN[C@@]([C@@H](C(=O)c2ncc[nH]2)C(C)(C)C)(P(C)C)C1: 2.6
C[C@H]1CN[C@]([C@@H](C(=O)c2ncc[nH]2)C(C)(C)C)(P(C)C)C1: 3.7
C[C@H]1CN[C@@]([C@H](C(=O)c2ncc[nH]2)C(C)(C)C)(P(C)C)C1: 7.5

C14H11NO2 (±3 kJ/mol):

N#Cc1ccc(C/C(O)=C/c2ccco2)cc1: 0.0
CC#CCOC(=O)/C=C/c1ccc(C#N)cc1: 105.1
C#CC[C@H](O)/C=C/C(=O)c1ccc(C#N)cc1: 153.9

C13H19NO3Si (±3 kJ/mol):

COc1ccc(CC(=O)O/N=C\[Si](C)(C)C)cc1: 0.0
C[Si](C)(C)C[C@H](CC=O)c1ccc([N+](=O)[O-])cc1: 85.4
C[Si](C)(C)[C@H](CC=O)Cc1ccc([N+](=O)[O-])cc1: 92.5

C2H3N3O2S2 (±1.7 kJ/mol):

NS(=O)(=O)c1ncsn1: 0.0
NS(=O)(=O)c1cnsn1: 2.7
NS(=O)(=O)c1nncs1: 60.3
NS(=O)(=O)c1csnn1: 72.8
O[C@H](S)Oc1nnns1: 116.6
CS(=O)(=O)c1nnns1: 151.3